**Bonds broken and formed (computed, gas phase, 298.15 K, bond dissociation enthalpies in kJ/mol, from a machine-learned potential, ±2 kJ/mol)**

C#Cc1ccc(S)cc1 + bromine (BrBr) -> Sc1ccc(Br)cc1 + bromoacetylene (C#CBr)
Broken: C-C in C#Cc1ccc(S)cc1 587.7, Br-Br in bromine (BrBr) 192.5
Formed: C-Br in Sc1ccc(Br)cc1 344.7, C-Br in bromoacetylene (C#CBr) 398.6
ΔH = 780.2 - 743.3 = 36.9 kJ/mol

NCC(CF)C1CO1 + hydrogen peroxide (OO) -> NCC(O)CF + hydroxyoxirane (OC1CO1)
Broken: C-C in NCC(CF)C1CO1 400.1, O-O in hydrogen peroxide (OO) 209.5
Formed: C-O in NCC(O)CF 410.2, C-O in hydroxyoxirane (OC1CO1) 441.5
ΔH = 609.6 - 851.7 = -242.1 kJ/mol